Relaxed molecules, computed positions (Å). Atoms in the order of the SMILES, hydrogens last

| atom | x (Å) | y (Å) | z (Å) |
| --- | --- | --- | --- |
| O1 | 0.487 | 1.873 | 2.423 |
| C2 | 1.856 | 2.246 | 2.347 |
| C3 | 2.796 | 1.052 | 2.448 |
| C4 | 2.789 | 0.170 | 1.229 |
| C5 | 1.833 | -0.701 | 0.915 |
| O6 | 0.735 | -0.883 | 1.719 |
| C7 | -0.261 | -1.736 | 1.167 |
| C8 | -0.876 | -1.188 | -0.095 |
| C9 | -1.137 | 0.179 | -0.226 |
| C10 | -1.717 | 0.666 | -1.387 |
| C11 | -2.046 | -0.207 | -2.421 |
| C12 | -2.639 | 0.356 | -3.677 |
| F13 | -3.056 | -0.597 | -4.514 |
| F14 | -1.750 | 1.106 | -4.345 |
| F15 | -3.689 | 1.147 | -3.417 |
| C16 | -1.793 | -1.565 | -2.300 |
| C17 | -1.203 | -2.050 | -1.136 |
| H18 | 0.439 | 0.915 | 2.348 |
| H19 | 2.057 | 2.938 | 3.166 |
| H20 | 2.032 | 2.775 | 1.407 |
| H21 | 3.808 | 1.422 | 2.612 |
| H22 | 2.521 | 0.474 | 3.335 |
| H23 | 3.613 | 0.239 | 0.533 |
| H24 | 1.863 | -1.309 | 0.020 |
| H25 | -1.011 | -1.833 | 1.950 |
| H26 | 0.165 | -2.725 | 0.977 |
| H27 | -0.870 | 0.864 | 0.567 |
| H28 | -1.915 | 1.723 | -1.490 |
| H29 | -2.043 | -2.238 | -3.106 |
| H30 | -0.991 | -3.106 | -1.045 |

SMILES: OCC/C=C\OCc1ccc(C(F)(F)F)cc1

| atom | x (Å) | y (Å) | z (Å) |
| --- | --- | --- | --- |
| C1 | -1.570 | -0.778 | -1.908 |
| N2 | -0.711 | 0.324 | -1.527 |
| C3 | -0.496 | 0.596 | -0.328 |
| C4 | -0.989 | -0.038 | 0.938 |
| S5 | -0.023 | -1.466 | 1.427 |
| C6 | 1.620 | -0.847 | 1.594 |
| O7 | -0.499 | -1.856 | 2.717 |
| O8 | -0.046 | -2.392 | 0.333 |
| O9 | 0.357 | 1.638 | 0.031 |
| C10 | 1.027 | 2.323 | -0.939 |
| F11 | 0.220 | 2.962 | -1.767 |
| F12 | 1.832 | 1.540 | -1.642 |
| F13 | 1.771 | 3.219 | -0.309 |
| H14 | -2.176 | -1.185 | -1.098 |
| H15 | -0.944 | -1.582 | -2.290 |
| H16 | -2.217 | -0.438 | -2.712 |
| H17 | -0.976 | 0.670 | 1.762 |
| H18 | -1.993 | -0.443 | 0.822 |
| H19 | 1.630 | -0.051 | 2.332 |
| H20 | 2.208 | -1.695 | 1.938 |
| H21 | 1.977 | -0.502 | 0.628 |

SMILES: C/N=C(\CS(C)(=O)=O)OC(F)(F)F

| atom | x (Å) | y (Å) | z (Å) |
| --- | --- | --- | --- |
| C1 | 2.178 | 1.338 | 0.466 |
| C2 | 0.888 | 2.128 | 0.295 |
| C3 | -0.179 | 1.689 | 1.262 |
| C4 | -1.630 | 1.812 | 0.920 |
| C5 | -0.998 | 0.438 | 1.012 |
| C6 | -0.814 | -0.366 | -0.206 |
| C7 | -0.881 | -1.700 | -0.243 |
| C8 | -0.691 | -2.506 | -1.487 |
| N9 | 0.415 | -3.448 | -1.303 |
| H10 | 2.569 | 1.453 | 1.478 |
| H11 | 2.001 | 0.276 | 0.298 |
| H12 | 2.947 | 1.672 | -0.230 |
| H13 | 1.081 | 3.195 | 0.441 |
| H14 | 0.523 | 2.026 | -0.729 |
| H15 | 0.073 | 1.849 | 2.304 |
| H16 | -2.331 | 2.099 | 1.690 |
| H17 | -1.873 | 2.163 | -0.073 |
| H18 | -1.247 | -0.138 | 1.894 |
| H19 | -0.622 | 0.168 | -1.132 |
| H20 | -1.063 | -2.259 | 0.668 |
| H21 | -1.589 | -3.098 | -1.681 |
| H22 | -0.561 | -1.826 | -2.336 |
| H23 | 0.525 | -4.029 | -2.124 |
| H24 | 1.280 | -2.939 | -1.183 |

SMILES: CC[C@H]1C[C@H]1/C=C/CN

| atom | x (Å) | y (Å) | z (Å) |
| --- | --- | --- | --- |
| C1 | -0.158 | 2.500 | 2.568 |
| O2 | 1.056 | 2.618 | 1.856 |
| C3 | 0.854 | 2.604 | 0.460 |
| C4 | 0.414 | 1.256 | -0.059 |
| C5 | 1.060 | 0.101 | 0.377 |
| C6 | 0.673 | -1.144 | -0.100 |
| C7 | -0.370 | -1.253 | -1.023 |
| C8 | -0.828 | -2.571 | -1.557 |
| C9 | -0.106 | -3.818 | -1.113 |
| O10 | -1.761 | -2.633 | -2.332 |
| C11 | -1.017 | -0.097 | -1.459 |
| C12 | -0.629 | 1.145 | -0.978 |
| H13 | -0.828 | 3.333 | 2.333 |
| H14 | 0.090 | 2.527 | 3.625 |
| H15 | -0.670 | 1.562 | 2.340 |
| H16 | 1.813 | 2.875 | 0.021 |
| H17 | 0.120 | 3.365 | 0.171 |
| H18 | 1.857 | 0.185 | 1.102 |
| H19 | 1.185 | -2.028 | 0.252 |
| H20 | -0.192 | -3.942 | -0.033 |
| H21 | -0.548 | -4.673 | -1.615 |
| H22 | 0.954 | -3.756 | -1.355 |
| H23 | -1.827 | -0.197 | -2.166 |
| H24 | -1.142 | 2.038 | -1.312 |

SMILES: COCc1ccc(C(C)=O)cc1